Computed electron affinities of radicals (isolated molecules, 298.15 K, from a machine-learned potential, ±0.5 kcal/mol):

radical	anion	electron affinity (kcal/mol)
C=CC1CCC[C]1C#N	C=CC1CCC[C-]1C#N	30.4
[C]#CC1CCCC1c1ccccc1	[C-]#CC1CCCC1c1ccccc1	70.5
[C]#CC1CCCC1[N+](=O)[O-]	[C-]#CC1CCCC1[N+](=O)[O-]	79.3